Computed electron affinities of radicals (isolated molecules, 298.15 K, machine-learned potential, ±2 kJ/mol)

radical	anion	electron affinity (kJ/mol)
CCC[C](C)C(=O)O	CCC[C-](C)C(=O)O	144.4
CCC[C](C(=O)O)S(C)=O	CCC[C-](C(=O)O)S(C)=O	252.3
[CH2]S(=O)C(CCC)C(=O)O	[CH2-]S(=O)C(CCC)C(=O)O	252.8
CCCC(C)C([O])=O	CCCC(C)C(=O)[O-]	327.9
CCCC(C([O])=O)S(C)=O	CCCC(C(=O)[O-])S(C)=O	395.2